A relaxed molecule: computed positions (Å); atoms in the order of the SMILES, hydrogens last

## FC(F)(F)[C@@H]1CC[C@@H](C2CCC2)C1

F1: at (-2.869, -0.961, -2.536)
C2: at (-2.321, 0.262, -2.529)
F3: at (-3.331, 1.144, -2.568)
F4: at (-1.646, 0.393, -3.681)
C5: at (-1.447, 0.472, -1.326)
C6: at (-0.763, 1.836, -1.287)
C7: at (0.310, 1.651, -0.207)
C8: at (0.683, 0.145, -0.220)
C9: at (0.539, -0.472, 1.156)
C10: at (1.501, -0.017, 2.278)
C11: at (1.513, -1.474, 2.790)
C12: at (1.028, -1.919, 1.393)
C13: at (-0.274, -0.504, -1.241)
H14: at (-2.098, 0.356, -0.457)
H15: at (-1.449, 2.653, -1.074)
H16: at (-0.301, 2.028, -2.257)
H17: at (1.171, 2.297, -0.373)
H18: at (-0.101, 1.911, 0.770)
H19: at (1.718, 0.007, -0.540)
H20: at (-0.496, -0.373, 1.498)
H21: at (2.469, 0.257, 1.856)
H22: at (1.173, 0.767, 2.957)
H23: at (0.742, -1.632, 3.543)
H24: at (2.453, -1.878, 3.156)
H25: at (0.302, -2.726, 1.332)
H26: at (1.872, -2.146, 0.739)
H27: at (-0.576, -1.508, -0.947)
H28: at (0.200, -0.572, -2.222)